# Computed conformers (gas phase, atoms numbered as in the SMILES, hydrogens last, ±0.4 kJ/mol)

## CS[C@]1(/C(=N/C2CCCC2)N(C)C)CCS[C@@H]2CCSCC[C@H]21

conformer: shape, energy above the lowest (kJ/mol)
- 1: C1-S2-C3-C4 85°; S2-C3-C4-N5 129°; C4-N5-C6-C7 135°; C3-C4-N11-C12 -117°; S2 on C3 equatorial; C4 on C3 axial; C18 on C17 equatorial; C22 on C23 equatorial, 0.0
- 2: C1-S2-C3-C4 -23°; S2-C3-C4-N5 96°; C4-N5-C6-C7 129°; C3-C4-N11-C12 42°, 5.0
- 3: C1-S2-C3-C4 180°; S2-C3-C4-N5 156°; C4-N5-C6-C7 -172°; C3-C4-N11-C12 140°; S2 on C3 equatorial; C4 on C3 axial; C18 on C17 equatorial; C22 on C23 equatorial, 7.0
- 4: C1-S2-C3-C4 71°; S2-C3-C4-N5 -90°; C4-N5-C6-C7 113°; C3-C4-N11-C12 -96°, 9.4
- 5: C1-S2-C3-C4 62°; S2-C3-C4-N5 -127°; C4-N5-C6-C7 123°; C3-C4-N11-C12 -117°, 13.4

## CS[C@]1(/C(=N/C2CCCC2)N(C)C)CCS[C@@H]2CCSCC[C@@H]21

- 1: C1-S2-C3-C4 45°; S2-C3-C4-N5 -96°; C4-N5-C6-C7 -127°; C3-C4-N11-C12 123°, 0.0
- 2: C1-S2-C3-C4 68°; S2-C3-C4-N5 -100°; C4-N5-C6-C7 125°; C3-C4-N11-C12 -108°, 0.2
- 3: C1-S2-C3-C4 66°; S2-C3-C4-N5 -104°; C4-N5-C6-C7 109°; C3-C4-N11-C12 -103°, 0.6
- 4: C1-S2-C3-C4 64°; S2-C3-C4-N5 -92°; C4-N5-C6-C7 -53°; C3-C4-N11-C12 -45°, 5.7
- 5: C1-S2-C3-C4 79°; S2-C3-C4-N5 147°; C4-N5-C6-C7 -115°; C3-C4-N11-C12 102°; S2 on C3 axial; C4 on C3 equatorial; C18 on C17 axial; C22 on C23 equatorial, 7.4

## CS[C@]1(/C(=N\C2CCCC2)N(C)C)CCS[C@H]2CCSCC[C@H]21

- 1: C1-S2-C3-C4 51°; S2-C3-C4-N5 55°; C4-N5-C6-C7 128°; C3-C4-N11-C12 -148°; S2 on C3 axial; C4 on C3 equatorial; C18 on C17 equatorial; C22 on C23 axial, 0.0
- 2: C1-S2-C3-C4 42°; S2-C3-C4-N5 59°; C4-N5-C6-C7 115°; C3-C4-N11-C12 -84°; S2 on C3 axial; C4 on C3 equatorial; C18 on C17 equatorial; C22 on C23 axial, 9.3
- 3: C1-S2-C3-C4 50°; S2-C3-C4-N5 -96°; C4-N5-C6-C7 148°; C3-C4-N11-C12 162°; S2 on C3 axial; C4 on C3 equatorial; C18 on C17 equatorial; C22 on C23 axial, 9.7
- 4: C1-S2-C3-C4 48°; S2-C3-C4-N5 55°; C4-N5-C6-C7 119°; C3-C4-N11-C12 -148°; S2 on C3 axial; C4 on C3 equatorial; C18 on C17 equatorial; C22 on C23 axial, 14.3
- 5: C1-S2-C3-C4 48°; S2-C3-C4-N5 -132°; C4-N5-C6-C7 148°; C3-C4-N11-C12 34°; S2 on C3 axial; C4 on C3 equatorial; C18 on C17 equatorial; C22 on C23 axial, 20.5